**Proton affinities, calculated (gas phase, 298.15 K, machine-learned potential, ±0.02 eV)**

O=C(CC1CC1)N=CCl:

ion formed: atom, proton affinity (eV)
O=C(CC1CC1)[NH+]=CCl: N, 8.958
[OH+]=C(CC1CC1)N=CCl: O, 8.786

COP(=O)(OC)OCNC(C)=O:

COP(=[OH+])(OC)OCNC(C)=O: O, 9.815
COP(=O)(OC)OCNC(C)=[OH+]: O, 9.766

COC1C(Br)C1(N)Cl:

COC1C(Br)C1([NH3+])Cl: N, 8.992

COC(=O)CS(C)=O:

COC(=O)CS(C)=[OH+]: O, 9.296

C#CCC=NCC#C:

C#CCC=[NH+]CC#C: N, 9.633